# Isomers, computed (isolated molecules, 298.15 K)

## C14H17NO (±3 kJ/mol)

isomer: enthalpy above the lowest of these (kJ/mol)
CC(=O)NC1=CCC[C@@H]1c1ccc(C)cc1: 10
Cc1ccc([C@@H]2CCC=C[C@H]2C(N)=O)cc1: 0
COc1ccc([C@@H]2CC[C@H](CC#N)C2)cc1: 93
CC(=O)[C@@H]1C=CCC[C@H]1c1ccc(N)cc1: 58
CC(=O)C[C@@H]1CCC=C1c1ccc(N)cc1: 53

## C12H15NO3 (±1.1 kJ/mol)

CCCC(=O)O/N=C\c1ccc(OC)cc1: 7
CCCC(=O)O/N=C/c1ccc(OC)cc1: 0

## C11H18N2O (±1 kJ/mol)

N#C[C@@H]1CNCO[C@@H]2CCCCC[C@@H]12: 9
N#C[C@@H]1CNCO[C@H]2CCCCC[C@@H]12: 3
N#C[C@@H]1CNCO[C@@H]2CCCCC[C@H]12: 10
N#C[C@@H]1CNCO[C@H]2CCCCC[C@H]12: 0